Computed forces (eV/Å, ±0.009) and positions (Å), distorted molecules. Atoms in the order of the SMILES, hydrogens last

**BrC1=C[C@@H](C2CC2)C1**

Energy above the relaxed shape: 0.225 eV

{"atoms": ["Br", "C", "C", "C", "C", "C", "C", "C", "H", "H", "H", "H", "H", "H", "H", "H", "H"],
 "forces": [[-0.366, -0.342, 0.485], [-0.4, 1.206, -0.65], [-0.494, 0.567, -1.186], [0.532, -0.673, -0.738], [0.149, -0.635, -0.588], [-1.185, 1.691, -1.236], [0.846, 0.849, -0.467], [1.569, -0.553, 1.288], [0.348, -0.128, 0.391], [-0.116, 0.557, 0.844], [0.099, -0.164, 0.294], [-0.556, -0.424, 0.599], [0.563, -1.218, 0.479], [-0.301, -0.246, 0.834], [-0.026, -0.201, 0.114], [-0.455, -0.065, -0.579], [-0.206, -0.223, 0.118]],
 "positions": [[2.345, 2.158, -2.214], [1.348, 1.354, -0.804], [0.078, 1.486, -0.391], [0.274, 0.534, 0.754], [-0.47, -0.754, 0.74], [-1.882, -0.797, 0.343], [-0.884, -1.415, -0.582], [1.749, 0.427, 0.253], [-0.783, 2.002, -0.828], [0.224, 0.973, 1.721], [-0.168, -1.448, 1.501], [-2.557, -1.465, 0.804], [-2.351, 0.171, 0.0], [-0.61, -0.91, -1.529], [-0.834, -2.486, -0.64], [2.51, 0.777, 0.988], [2.072, -0.543, -0.119]]}

**C=C[C@@H](S/C=C\[SiH3])C(C)=O**

Energy above the relaxed shape: 0.239 eV

{"atoms": ["C", "C", "C", "S", "C", "C", "Si", "C", "C", "O", "H", "H", "H", "H", "H", "H", "H", "H", "H", "H", "H", "H"],
 "forces": [[-0.57, -0.196, -1.778], [0.492, 0.845, 0.358], [-1.384, -0.816, -1.35], [0.468, -0.011, 0.719], [1.84, 0.577, -0.229], [-1.135, -0.385, -0.219], [0.347, -0.202, 0.652], [-0.328, -1.044, 0.894], [-0.165, 1.783, 0.523], [0.018, 0.301, -1.31], [-0.026, 0.259, 0.431], [0.446, -0.14, 1.166], [-0.131, -0.124, 0.089], [0.564, 0.127, 1.035], [-0.375, -0.166, -0.04], [-0.167, 0.056, -0.074], [-0.09, -0.001, -0.018], [-0.277, 0.325, -0.574], [-0.022, -0.085, -0.082], [0.641, -0.29, -0.699], [-0.255, 0.115, -0.022], [0.108, -0.929, 0.529]],
 "positions": [[-2.327, 2.338, -0.025], [-1.591, 1.328, 0.424], [-1.233, 0.144, -0.371], [0.482, 0.028, -0.912], [1.254, -0.103, 0.679], [2.6, 0.077, 0.865], [3.868, 0.432, -0.444], [-1.573, -1.156, 0.345], [-1.928, -2.365, -0.538], [-1.548, -1.25, 1.569], [-2.528, 3.222, 0.539], [-2.753, 2.337, -1.067], [-1.132, 1.403, 1.402], [-1.799, 0.133, -1.355], [0.63, -0.302, 1.534], [2.963, -0.077, 1.88], [4.966, 1.229, 0.148], [3.266, 1.159, -1.53], [4.472, -0.815, -0.945], [-1.231, -2.398, -1.339], [-2.91, -2.219, -0.971], [-1.929, -3.238, 0.054]]}